Bond dissociation enthalpy by substituent, calculated (isolated molecules, 298.15 K, ±0.02 eV)

{"substituent": "chloro", "molecule": "C=CCNS(=O)(=O)c1cccc(Cl)c1", "product": "C=CC[NH] + O=[S](=O)c1cccc(Cl)c1", "bond_dissociation_enthalpy_ev": 3.265}
{"substituent": "methyl", "molecule": "C=CCNS(=O)(=O)c1cccc(C)c1", "product": "C=CC[NH] + Cc1cccc([S](=O)=O)c1", "bond_dissociation_enthalpy_ev": 3.240}
{"substituent": "fluoro", "molecule": "C=CCNS(=O)(=O)c1cccc(F)c1", "product": "C=CC[NH] + O=[S](=O)c1cccc(F)c1", "bond_dissociation_enthalpy_ev": 3.264}
{"substituent": "methoxy", "molecule": "C=CCNS(=O)(=O)c1cccc(OC)c1", "product": "C=CC[NH] + COc1cccc([S](=O)=O)c1", "bond_dissociation_enthalpy_ev": 3.242}
{"substituent": "acetamido", "molecule": "C=CCNS(=O)(=O)c1cccc(NC(C)=O)c1", "product": "C=CC[NH] + CC(=O)Nc1cccc([S](=O)=O)c1", "bond_dissociation_enthalpy_ev": 3.248}
{"substituent": "methoxycarbonyl", "molecule": "C=CCNS(=O)(=O)c1cccc(C(=O)OC)c1", "product": "C=CC[NH] + COC(=O)c1cccc([S](=O)=O)c1", "bond_dissociation_enthalpy_ev": 3.245}
{"substituent": "mercapto", "molecule": "C=CCNS(=O)(=O)c1cccc(S)c1", "product": "C=CC[NH] + O=[S](=O)c1cccc(S)c1", "bond_dissociation_enthalpy_ev": 3.254}
{"substituent": "acetoxy", "molecule": "C=CCNS(=O)(=O)c1cccc(OC(C)=O)c1", "product": "C=CC[NH] + CC(=O)Oc1cccc([S](=O)=O)c1", "bond_dissociation_enthalpy_ev": 3.282}
{"substituent": "aminomethyl", "molecule": "C=CCNS(=O)(=O)c1cccc(CN)c1", "product": "C=CC[NH] + NCc1cccc([S](=O)=O)c1", "bond_dissociation_enthalpy_ev": 3.233}
{"substituent": "bromo", "molecule": "C=CCNS(=O)(=O)c1cccc(Br)c1", "product": "C=CC[NH] + O=[S](=O)c1cccc(Br)c1", "bond_dissociation_enthalpy_ev": 3.266}
{"substituent": "carboxy", "molecule": "C=CCNS(=O)(=O)c1cccc(C(=O)O)c1", "product": "C=CC[NH] + O=C(O)c1cccc([S](=O)=O)c1", "bond_dissociation_enthalpy_ev": 3.263}
{"substituent": "hydroxymethyl", "molecule": "C=CCNS(=O)(=O)c1cccc(CO)c1", "product": "C=CC[NH] + O=[S](=O)c1cccc(CO)c1", "bond_dissociation_enthalpy_ev": 3.249}
{"substituent": "hydroxy", "molecule": "C=CCNS(=O)(=O)c1cccc(O)c1", "product": "C=CC[NH] + O=[S](=O)c1cccc(O)c1", "bond_dissociation_enthalpy_ev": 3.232}
{"substituent": "amino", "molecule": "C=CCNS(=O)(=O)c1cccc(N)c1", "product": "C=CC[NH] + Nc1cccc([S](=O)=O)c1", "bond_dissociation_enthalpy_ev": 3.242}
{"substituent": "dimethylamino", "molecule": "C=CCNS(=O)(=O)c1cccc(N(C)C)c1", "product": "C=CC[NH] + CN(C)c1cccc([S](=O)=O)c1", "bond_dissociation_enthalpy_ev": 3.235}
{"substituent": "isopropyl", "molecule": "C=CCNS(=O)(=O)c1cccc(C(C)C)c1", "product": "C=CC[NH] + CC(C)c1cccc([S](=O)=O)c1", "bond_dissociation_enthalpy_ev": 3.235}
{"substituent": "ethyl", "molecule": "C=CCNS(=O)(=O)c1cccc(CC)c1", "product": "C=CC[NH] + CCc1cccc([S](=O)=O)c1", "bond_dissociation_enthalpy_ev": 3.244}
{"substituent": "vinyl", "molecule": "C=CCNS(=O)(=O)c1cccc(C=C)c1", "product": "C=CC[NH] + C=Cc1cccc([S](=O)=O)c1", "bond_dissociation_enthalpy_ev": 3.249}
{"substituent": "methylsulfonyl", "molecule": "C=CCNS(=O)(=O)c1cccc(S(C)(=O)=O)c1", "product": "C=CC[NH] + CS(=O)(=O)c1cccc([S](=O)=O)c1", "bond_dissociation_enthalpy_ev": 3.285}
{"substituent": "cyano", "molecule": "C=CCNS(=O)(=O)c1cccc(C#N)c1", "product": "C=CC[NH] + N#Cc1cccc([S](=O)=O)c1", "bond_dissociation_enthalpy_ev": 3.287}
{"substituent": "acetyl", "molecule": "C=CCNS(=O)(=O)c1cccc(C(C)=O)c1", "product": "C=CC[NH] + CC(=O)c1cccc([S](=O)=O)c1", "bond_dissociation_enthalpy_ev": 3.256}
{"substituent": "methylthio", "molecule": "C=CCNS(=O)(=O)c1cccc(SC)c1", "product": "C=CC[NH] + CSc1cccc([S](=O)=O)c1", "bond_dissociation_enthalpy_ev": 3.249}
{"substituent": "ethynyl", "molecule": "C#Cc1cccc(S(=O)(=O)NCC=C)c1", "product": "C#Cc1cccc([S](=O)=O)c1 + C=CC[NH]", "bond_dissociation_enthalpy_ev": 3.262}
{"substituent": "trifluoromethyl", "molecule": "C=CCNS(=O)(=O)c1cccc(C(F)(F)F)c1", "product": "C=CC[NH] + O=[S](=O)c1cccc(C(F)(F)F)c1", "bond_dissociation_enthalpy_ev": 3.274}
{"substituent": "H", "molecule": "C=CCNS(=O)(=O)c1ccccc1", "product": "C=CC[NH] + O=[S](=O)c1ccccc1", "bond_dissociation_enthalpy_ev": 3.243}
{"substituent": "tert-butyl", "molecule": "C=CCNS(=O)(=O)c1cccc(C(C)(C)C)c1", "product": "C=CC[NH] + CC(C)(C)c1cccc([S](=O)=O)c1", "bond_dissociation_enthalpy_ev": 3.236}
{"substituent": "carbamoyl", "molecule": "C=CCNS(=O)(=O)c1cccc(C(N)=O)c1", "product": "C=CC[NH] + NC(=O)c1cccc([S](=O)=O)c1", "bond_dissociation_enthalpy_ev": 3.248}
{"substituent": "nitro", "molecule": "C=CCNS(=O)(=O)c1cccc([N+](=O)[O-])c1", "product": "C=CC[NH] + O=[N+]([O-])c1cccc([S](=O)=O)c1", "bond_dissociation_enthalpy_ev": 3.292}
{"substituent": "cyclopropyl", "molecule": "C=CCNS(=O)(=O)c1cccc(C2CC2)c1", "product": "C=CC[NH] + O=[S](=O)c1cccc(C2CC2)c1", "bond_dissociation_enthalpy_ev": 3.199}
{"substituent": "formyl", "molecule": "C=CCNS(=O)(=O)c1cccc(C=O)c1", "product": "C=CC[NH] + O=Cc1cccc([S](=O)=O)c1", "bond_dissociation_enthalpy_ev": 3.234}

{"substituent": "hydroxy", "molecule": "CC(CO)CO", "product": "[CH2]C(CO)CO + [H]", "bond_dissociation_enthalpy_ev": 4.416}
{"substituent": "methoxycarbonyl", "molecule": "COC(=O)CC(C)CO", "product": "[CH2]C(CO)CC(=O)OC + [H]", "bond_dissociation_enthalpy_ev": 4.421}
{"substituent": "phenyl", "molecule": "CC(CO)Cc1ccccc1", "product": "[CH2]C(CO)Cc1ccccc1 + [H]", "bond_dissociation_enthalpy_ev": 4.390}
{"substituent": "methylsulfonyl", "molecule": "CC(CO)CS(C)(=O)=O", "product": "[CH2]C(CO)CS(C)(=O)=O + [H]", "bond_dissociation_enthalpy_ev": 4.439}
{"substituent": "hydroxymethyl", "molecule": "CC(CO)CCO", "product": "[CH2]C(CO)CCO + [H]", "bond_dissociation_enthalpy_ev": 4.396}
{"substituent": "fluoro", "molecule": "CC(CO)CF", "product": "[CH2]C(CO)CF + [H]", "bond_dissociation_enthalpy_ev": 4.440}
{"substituent": "methoxy", "molecule": "COCC(C)CO", "product": "[CH2]C(CO)COC + [H]", "bond_dissociation_enthalpy_ev": 4.413}
{"substituent": "dimethylamino", "molecule": "CC(CO)CN(C)C", "product": "[CH2]C(CO)CN(C)C + [H]", "bond_dissociation_enthalpy_ev": 4.414}
{"substituent": "amino", "molecule": "CC(CN)CO", "product": "[CH2]C(CN)CO + [H]", "bond_dissociation_enthalpy_ev": 4.408}
{"substituent": "isopropyl", "molecule": "CC(C)CC(C)CO", "product": "[CH2]C(CO)CC(C)C + [H]", "bond_dissociation_enthalpy_ev": 4.384}
{"substituent": "bromo", "molecule": "CC(CO)CBr", "product": "[CH2]C(CO)CBr + [H]", "bond_dissociation_enthalpy_ev": 4.430}
{"substituent": "benzyl", "molecule": "CC(CO)CCc1ccccc1", "product": "[CH2]C(CO)CCc1ccccc1 + [H]", "bond_dissociation_enthalpy_ev": 4.387}
{"substituent": "carbamoyl", "molecule": "CC(CO)CC(N)=O", "product": "[CH2]C(CO)CC(N)=O + [H]", "bond_dissociation_enthalpy_ev": 4.409}
{"substituent": "aminomethyl", "molecule": "CC(CO)CCN", "product": "[CH2]C(CO)CCN + [H]", "bond_dissociation_enthalpy_ev": 4.388}
{"substituent": "cyano", "molecule": "CC(CO)CC#N", "product": "[CH2]C(CO)CC#N + [H]", "bond_dissociation_enthalpy_ev": 4.439}
{"substituent": "ethyl", "molecule": "CCCC(C)CO", "product": "[CH2]C(CO)CCC + [H]", "bond_dissociation_enthalpy_ev": 4.382}
{"substituent": "ethynyl", "molecule": "C#CCC(C)CO", "product": "C#CCC([CH2])CO + [H]", "bond_dissociation_enthalpy_ev": 4.428}
{"substituent": "acetamido", "molecule": "CC(=O)NCC(C)CO", "product": "[CH2]C(CO)CNC(C)=O + [H]", "bond_dissociation_enthalpy_ev": 4.417}
{"substituent": "vinyl", "molecule": "C=CCC(C)CO", "product": "[CH2]C(CO)CC=C + [H]", "bond_dissociation_enthalpy_ev": 4.408}
{"substituent": "H", "molecule": "CC(C)CO", "product": "[CH2]C(C)CO + [H]", "bond_dissociation_enthalpy_ev": 4.403}
{"substituent": "acetyl", "molecule": "CC(=O)CC(C)CO", "product": "[CH2]C(CO)CC(C)=O + [H]", "bond_dissociation_enthalpy_ev": 4.420}
{"substituent": "methylthio", "molecule": "CSCC(C)CO", "product": "[CH2]C(CO)CSC + [H]", "bond_dissociation_enthalpy_ev": 4.414}
{"substituent": "mercapto", "molecule": "CC(CO)CS", "product": "[CH2]C(CO)CS + [H]", "bond_dissociation_enthalpy_ev": 4.408}
{"substituent": "chloro", "molecule": "CC(CO)CCl", "product": "[CH2]C(CO)CCl + [H]", "bond_dissociation_enthalpy_ev": 4.431}
{"substituent": "formyl", "molecule": "CC(CO)CC=O", "product": "[CH2]C(CO)CC=O + [H]", "bond_dissociation_enthalpy_ev": 4.430}
{"substituent": "acetoxy", "molecule": "CC(=O)OCC(C)CO", "product": "[CH2]C(CO)COC(C)=O + [H]", "bond_dissociation_enthalpy_ev": 4.443}
{"substituent": "carboxy", "molecule": "CC(CO)CC(=O)O", "product": "[CH2]C(CO)CC(=O)O + [H]", "bond_dissociation_enthalpy_ev": 4.430}
{"substituent": "trifluoromethyl", "molecule": "CC(CO)CC(F)(F)F", "product": "[CH2]C(CO)CC(F)(F)F + [H]", "bond_dissociation_enthalpy_ev": 4.424}
{"substituent": "cyclopropyl", "molecule": "CC(CO)CC1CC1", "product": "[CH2]C(CO)CC1CC1 + [H]", "bond_dissociation_enthalpy_ev": 4.376}
{"substituent": "methyl", "molecule": "CCC(C)CO", "product": "[CH2]C(CC)CO + [H]", "bond_dissociation_enthalpy_ev": 4.381}
{"substituent": "tert-butyl", "molecule": "CC(CO)CC(C)(C)C", "product": "[CH2]C(CO)CC(C)(C)C + [H]", "bond_dissociation_enthalpy_ev": 4.364}
{"substituent": "nitro", "molecule": "CC(CO)C[N+](=O)[O-]", "product": "[CH2]C(CO)C[N+](=O)[O-] + [H]", "bond_dissociation_enthalpy_ev": 4.480}